Reaction thermochemistry, calculated (isolated molecules, 298.15 K, ±0.9 kcal/mol):

reaction,ΔH (kcal/mol),Gibbs energy of reaction (kcal/mol)
N#Cc1cccc(S(=O)(=O)NCO)c1 + ClCl -> N#Cc1cc(Cl)cc(S(=O)(=O)NCO)c1 + Cl,-27.1,-26.6
N#Cc1cccc(S(=O)(=O)NCO)c1 + O[N+](=O)[O-] -> N#Cc1cc([N+](=O)[O-])cc(S(=O)(=O)NCO)c1 + O,-25.7,-24.2
N#Cc1cccc(S(=O)(=O)NCO)c1 + ClCl -> N#Cc1cccc(S(=O)(=O)NC(O)Cl)c1 + Cl,-27.9,-27.2
N#Cc1cccc(S(=O)(=O)NCO)c1 + C -> C#N + Cc1cccc(S(=O)(=O)NCO)c1,6.3,5.3
N#Cc1cccc(S(=O)(=O)NCO)c1 -> N#Cc1cccc(S(=O)(=O)NC=O)c1 + [H][H],11.9,2.8
N#Cc1cccc(S(=O)(=O)NCO)c1 + O[N+](=O)[O-] -> N#Cc1cccc(S(=O)(=O)NCO)c1[N+](=O)[O-] + O,-18.4,-16.9
N#Cc1cccc(S(=O)(=O)NCO)c1 + O -> NC(=O)c1cccc(S(=O)(=O)NCO)c1,-19.4,-7.9
N#Cc1cccc(S(=O)(=O)NCO)c1 + ClCl -> N#Cc1ccc(Cl)c(S(=O)(=O)NCO)c1 + Cl,-25.4,-24.8
N#Cc1cccc(S(=O)(=O)NCS)c1 + C -> C#N + Cc1cccc(S(=O)(=O)NCS)c1,5.6,4.8
N#Cc1cccc(S(=O)(=O)NCS)c1 + ClCl -> N#Cc1ccc(Cl)c(S(=O)(=O)NCS)c1 + Cl,-26.2,-25.4
N#Cc1cccc(S(=O)(=O)NCS)c1 + O[N+](=O)[O-] -> N#Cc1ccc([N+](=O)[O-])c(S(=O)(=O)NCS)c1 + O,-23.9,-21.9
N#Cc1cccc(S(=O)(=O)NCS)c1 + ClCl -> N#Cc1cccc(S(=O)(=O)NCS)c1Cl + Cl,-24.9,-24.1
N#Cc1cccc(S(=O)(=O)NCS)c1 + ClCl -> N#Cc1cccc(S(=O)(=O)NC(S)Cl)c1 + Cl,-26.6,-25.9
N#Cc1cccc(S(=O)(=O)NCS)c1 + O[N+](=O)[O-] -> N#Cc1cccc(S(=O)(=O)NCS)c1[N+](=O)[O-] + O,-19.5,-17.7
N#Cc1cccc(S(=O)(=O)NCS)c1 + O -> NC(=O)c1cccc(S(=O)(=O)NCS)c1,-19.6,-8.1
N#Cc1cccc(S(=O)(=O)NC[N+](=O)[O-])c1 + C -> C#N + Cc1cccc(S(=O)(=O)NC[N+](=O)[O-])c1,5.7,4.6
N#Cc1cccc(S(=O)(=O)NC[N+](=O)[O-])c1 + ClCl -> N#Cc1cccc(S(=O)(=O)NC[N+](=O)[O-])c1Cl + Cl,-24.7,-23.7
N#Cc1cccc(S(=O)(=O)NC[N+](=O)[O-])c1 + ClCl -> N#Cc1cccc(S(=O)(=O)NC(Cl)[N+](=O)[O-])c1 + Cl,-23.2,-22.3
N#Cc1cccc(S(=O)(=O)NC[N+](=O)[O-])c1 + O[N+](=O)[O-] -> N#Cc1cc(S(=O)(=O)NC[N+](=O)[O-])ccc1[N+](=O)[O-] + O,-21.2,-19.5
N#Cc1cccc(S(=O)(=O)NC[N+](=O)[O-])c1 + O[N+](=O)[O-] -> N#Cc1ccc([N+](=O)[O-])c(S(=O)(=O)NC[N+](=O)[O-])c1 + O,-22.5,-20.5
N#Cc1cccc(S(=O)(=O)NC[N+](=O)[O-])c1 + O -> NC(=O)c1cccc(S(=O)(=O)NC[N+](=O)[O-])c1,-21.0,-9.0
N#Cc1cccc(S(=O)(=O)NC[N+](=O)[O-])c1 + ClCl -> N#Cc1cc(S(=O)(=O)NC[N+](=O)[O-])ccc1Cl + Cl,-26.7,-26.0
N#Cc1cccc(S(=O)(=O)NC[N+](=O)[O-])c1 + 3 [H][H] -> N#Cc1cccc(S(=O)(=O)NCN)c1 + 2 O,-105.8,-103.0
NC(=O)CNS(=O)(=O)c1cccc(C(=O)O)c1 + CO -> COC(=O)c1cccc(S(=O)(=O)NCC(N)=O)c1 + O,-6.7,-4.5
NC(=O)CNS(=O)(=O)c1cccc(C(=O)O)c1 + O[N+](=O)[O-] -> NC(=O)CNS(=O)(=O)c1ccc([N+](=O)[O-])c(C(=O)O)c1 + O,-20.1,-18.8
NC(=O)CNS(=O)(=O)c1cccc(C(=O)O)c1 + ClCl -> NC(=O)CNS(=O)(=O)c1cc(C(=O)O)ccc1Cl + Cl,-26.3,-25.2
NC(=O)CNS(=O)(=O)c1cccc(C(=O)O)c1 + C -> CC(N)=O + CNS(=O)(=O)c1cccc(C(=O)O)c1,4.1,0.3
NC(=O)CNS(=O)(=O)c1cccc(C(=O)O)c1 + O -> N + O=C(O)CNS(=O)(=O)c1cccc(C(=O)O)c1,1.4,2.0
NC(=O)CNS(=O)(=O)c1cccc(C(=O)O)c1 + O[N+](=O)[O-] -> NC(=O)CNS(=O)(=O)c1cccc(C(=O)O)c1[N+](=O)[O-] + O,-19.7,-16.6
NC(=O)CNS(=O)(=O)c1cccc(C(=O)O)c1 + CN -> CNC(=O)c1cccc(S(=O)(=O)NCC(N)=O)c1 + O,-6.3,-5.4
NC(=O)CNS(=O)(=O)c1cccc(C(=O)O)c1 + ClCl -> NC(=O)C(Cl)NS(=O)(=O)c1cccc(C(=O)O)c1 + Cl,-27.7,-26.4
NC(=O)CNS(=O)(=O)c1cccc(C=O)c1 + C -> C=O + Cc1cccc(S(=O)(=O)NCC(N)=O)c1,11.9,9.4
NC(=O)CNS(=O)(=O)c1cccc(C=O)c1 + NO -> NC(=O)CNS(=O)(=O)c1cccc(C=NO)c1 + O,-13.1,-11.4
NC(=O)CNS(=O)(=O)c1cccc(C=O)c1 + C#N -> N#CC(O)c1cccc(S(=O)(=O)NCC(N)=O)c1,-12.7,-0.2
NC(=O)CNS(=O)(=O)c1cccc(C=O)c1 + O[N+](=O)[O-] -> NC(=O)CNS(=O)(=O)c1cc(C=O)cc([N+](=O)[O-])c1 + O,-24.8,-24.0
NC(=O)CNS(=O)(=O)c1cccc(C=O)c1 + O[N+](=O)[O-] -> NC(=O)CNS(=O)(=O)c1ccc([N+](=O)[O-])c(C=O)c1 + O,-22.0,-21.1
NC(=O)CNS(=O)(=O)c1cccc(C=O)c1 + ClCl -> NC(=O)C(Cl)NS(=O)(=O)c1cccc(C=O)c1 + Cl,-27.6,-27.4
NC(=O)CNS(=O)(=O)c1cccc(C=O)c1 + O -> NC(=O)CNS(=O)(=O)c1cccc(C(O)O)c1,-5.0,7.6
NC(=O)CNS(=O)(=O)c1cccc(C=O)c1 + O -> N + O=Cc1cccc(S(=O)(=O)NCC(=O)O)c1,4.1,3.5
NC(=O)CNS(=O)(=O)c1cccc(CO)c1 + ClCl -> NC(=O)C(Cl)NS(=O)(=O)c1cccc(CO)c1 + Cl,-23.0,-22.9
NC(=O)CNS(=O)(=O)c1cccc(CO)c1 + C -> CC(N)=O + CNS(=O)(=O)c1cccc(CO)c1,8.5,2.4
NC(=O)CNS(=O)(=O)c1cccc(CO)c1 + O -> N + O=C(O)CNS(=O)(=O)c1cccc(CO)c1,3.8,4.0
NC(=O)CNS(=O)(=O)c1cccc(CO)c1 + O[N+](=O)[O-] -> NC(=O)CNS(=O)(=O)c1cc(CO)cc([N+](=O)[O-])c1 + O,-24.0,-24.6
NC(=O)CNS(=O)(=O)c1cccc(CO)c1 + ClCl -> NC(=O)CNS(=O)(=O)c1cc(CO)ccc1Cl + Cl,-22.8,-24.1
NC(=O)CNS(=O)(=O)c1cccc(CO)c1 + O[N+](=O)[O-] -> NC(=O)CNS(=O)(=O)c1ccc([N+](=O)[O-])c(CO)c1 + O,-22.8,-22.6
NC(=O)CNS(=O)(=O)c1cccc(CO)c1 + ClCl -> NC(=O)CNS(=O)(=O)c1ccc(Cl)c(CO)c1 + Cl,-25.1,-26.7
NC(=O)CNS(=O)(=O)c1cccc(CO)c1 + C -> CO + Cc1cccc(S(=O)(=O)NCC(N)=O)c1,7.9,3.3